**Electron affinities of radicals, calculated (isolated molecules, 298.15 K, machine-learned potential, ±0.5 kcal/mol)**

| radical | anion | electron affinity (kcal/mol) |
| --- | --- | --- |
| [NH]c1ccc(C(=O)C=O)cc1 | [NH-]c1ccc(C(=O)C=O)cc1 | 63.4 |